# Pretzel cut from germanium, Ge8H12, heated, 1.5 ps at each temperature, computed

temperature (K)  bonds left from before heating  pieces  outcome
300              100%                            1       bends but holds
700              100%                            1       bends but holds
1100             100%                            1       bends but holds
1600             100%                            1       bends but holds
2200             91%                             1       bends but holds

Relaxed (Å):
Ge 5.97 5.50 -0.02
Ge 7.69 4.76 -1.54
Ge 7.56 6.45 1.53
Ge 8.65 3.14 -0.03
Ge 8.33 8.18 0.03
Ge 9.39 4.83 1.53
Ge 9.31 6.59 -1.51
Ge 11.01 5.82 0.02
H 5.02 6.56 -0.56
H 5.16 4.32 0.51
H 7.27 4.28 -2.93
H 7.05 6.87 2.91
H 9.83 2.34 -0.58
H 7.59 2.18 0.50
H 9.39 9.12 0.60
H 7.16 9.00 -0.52
H 9.88 4.38 2.90
H 9.75 7.11 -2.87
H 11.81 6.98 0.59
H 11.96 4.76 -0.54

---

# Pyramid cut from table salt, Na13Cl13, heated, 1.5 ps at each temperature

| temperature (K) | bonds left from before heating | pieces | outcome |
| --- | --- | --- | --- |
| 300 | 94% | 1 | holds its shape |
| 700 | 92% | 1 | bends but holds |
| 1100 | 75% | 1 | rearranges |
| 1600 | 58% | 2 | loses its order and sheds a piece |
| 2200 | 50% | 1 | loses its order |

Pieces at the end of 1600 K: Na9Cl9 and Na4Cl4